**Calculated conformers (gas phase, atoms numbered as in the SMILES, hydrogens last, from a machine-learned potential, ±0.1 kcal/mol)**

C#CC/C=C\CSC:

conformer,shape,energy above the lowest (kcal/mol)
1,C2-C3-C4-C5 -120°; C4-C5-C6-S7 108°; C5-C6-S7-C8 -66°,0.00
2,C2-C3-C4-C5 122°; C4-C5-C6-S7 108°; C5-C6-S7-C8 -66°,0.56
3,C2-C3-C4-C5 115°; C4-C5-C6-S7 87°; C5-C6-S7-C8 174°,1.64
4,C2-C3-C4-C5 122°; C4-C5-C6-S7 78°; C5-C6-S7-C8 59°,1.92
5,C2-C3-C4-C5 -136°; C4-C5-C6-S7 96°; C5-C6-S7-C8 172°,2.12

N#Cc1ccc(/C=C/[C@@H](O)CF)cc1:

conformer,shape,energy above the lowest (kcal/mol)
1,C5-C6-C7-C8 167°; C7-C8-C9-O10 -4°; C8-C9-O10-H20 175°; C8-C9-C11-F12 178°,0.00
2,C5-C6-C7-C8 172°; C7-C8-C9-O10 134°; C8-C9-O10-H20 170°; C8-C9-C11-F12 -176°,0.62
3,C5-C6-C7-C8 17°; C7-C8-C9-O10 7°; C8-C9-O10-H20 71°; C8-C9-C11-F12 -65°,1.00
4,C5-C6-C7-C8 -173°; C7-C8-C9-O10 123°; C8-C9-O10-H20 -52°; C8-C9-C11-F12 66°,1.71

CC(=O)OCC(=O)C(=O)C[SiH3]:

conformer,shape,energy above the lowest (kcal/mol)
1,C1-C2-O4-C5 -176°; C2-O4-C5-C6 71°; O4-C5-C6-O7 7°; C5-C6-C8-O9 -11°; C6-C8-C10-Si11 -84°,0.00
2,C1-C2-O4-C5 176°; C2-O4-C5-C6 -74°; O4-C5-C6-O7 -2°; C5-C6-C8-O9 5°; C6-C8-C10-Si11 -87°,0.15
3,C1-C2-O4-C5 -179°; C2-O4-C5-C6 47°; O4-C5-C6-O7 -157°; C5-C6-C8-O9 22°; C6-C8-C10-Si11 79°,0.76
4,C1-C2-O4-C5 179°; C2-O4-C5-C6 46°; O4-C5-C6-O7 -155°; C5-C6-C8-O9 28°; C6-C8-C10-Si11 -93°,1.52